# Dissociation curves (calculated, isolated molecules, molecules kept rigid in the shapes that they have in contact, zero with the same shapes far apart, ±0.4 kJ/mol)

## C[C@@H](CO)CF and c1cnc[nH]1, O···H

distance (Å)	interaction energy (kJ/mol)
1.50	-12
1.70	-31
1.90	-35
2.10	-33
2.30	-29
2.60	-22
2.90	-17
3.40	-11
3.90	-7
4.90	-4
5.90	-2
7.90	-1

## CC=O and C1CO1, C···O

distance (Å)	interaction energy (kJ/mol)
2.37	-10
2.57	-21
2.77	-23
2.97	-22
3.17	-19
3.47	-15
3.77	-11
4.27	-7
4.77	-5
5.77	-2
6.77	-1
8.77	-1

## O=CC1C=C1 and N, O···H

distance (Å)	interaction energy (kJ/mol)
1.81	-8
2.01	-16
2.21	-18
2.41	-17
2.61	-15
2.91	-11
3.21	-9
3.71	-5
4.21	-4
5.21	-2
6.21	-1
8.21	0

## C[NH3+] and FF, N···F

distance (Å)	interaction energy (kJ/mol)
2.65	-2
2.85	-10
3.05	-12
3.25	-11
3.45	-10
3.75	-7
4.05	-5
4.55	-3
5.05	-2
6.05	-1
7.05	-1
9.05	0

## [C-]#N and c1ccccc1, N···C

distance (Å)	interaction energy (kJ/mol)
2.89	-23
3.09	-33
3.29	-36
3.49	-34
3.69	-31
3.99	-26
4.29	-21
4.79	-15
5.29	-11
6.29	-6
7.29	-3
9.29	-2

## O=C1C[C@@H]1S and CS, S···S

distance (Å)	interaction energy (kJ/mol)
3.45	-15
3.65	-22
3.85	-24
4.05	-23
4.25	-20
4.55	-16
4.85	-13
5.35	-8
5.85	-5
6.85	-2
7.85	-1
9.85	0